Bonds broken and formed (computed, isolated molecules, 298.15 K, bond dissociation enthalpies in kcal/mol, machine-learned potential, ±0.5 kcal/mol):

CC(=O)OCC(=O)CC(=O)O + hydrogen chloride (Cl) → acetyl chloride (CC(=O)Cl) + O=C(O)CC(=O)CO; broken C-O in CC(=O)OCC(=O)CC(=O)O 99.2, Cl-H in hydrogen chloride (Cl) 103.0; formed C-Cl in acetyl chloride (CC(=O)Cl) 84.2, O-H in O=C(O)CC(=O)CO 106.4; ΔH 202.2 - 190.6 = 11.6 kcal/mol

O=C1OCCC1C1CC1 + chloromethane (CCl) → methane (C) + O=C1OC(Cl)CC1C1CC1; broken H-C in O=C1OCCC1C1CC1 97.0, C-Cl in chloromethane (CCl) 83.6; formed H-C in methane (C) 104.7, C-Cl in O=C1OC(Cl)CC1C1CC1 83.8; ΔH 180.6 - 188.5 = -7.9 kcal/mol